## Calculated enthalpies of homolysis of NCC=CC(=O)CN (isolated molecules, 298.15 K, from a machine-learned potential, ±1.9 kJ/mol)

{"bond": "C-H", "radicals_formed": "NCC=[C]C(=O)CN + hydrogen atom ([H])", "enthalpy_of_homolysis_kj_per_mol": 460}
{"bond": "C-H", "radicals_formed": "NC[C]=CC(=O)CN + hydrogen atom ([H])", "enthalpy_of_homolysis_kj_per_mol": 449}
{"bond": "N-H", "radicals_formed": "[NH]CC=CC(=O)CN + hydrogen atom ([H])", "enthalpy_of_homolysis_kj_per_mol": 422}
{"bond": "N-H", "radicals_formed": "[NH]CC(=O)C=CCN + hydrogen atom ([H])", "enthalpy_of_homolysis_kj_per_mol": 419}
{"bond": "C-C", "radicals_formed": "[CH]=CCN + NC[C]=O", "enthalpy_of_homolysis_kj_per_mol": 404}
{"bond": "C-C", "radicals_formed": "[CH2]N + [CH]=CC(=O)CN", "enthalpy_of_homolysis_kj_per_mol": 393}
{"bond": "C-N", "radicals_formed": "[CH2]C(=O)C=CCN + amino radical ([NH2])", "enthalpy_of_homolysis_kj_per_mol": 337}
{"bond": "C-C", "radicals_formed": "NCC=C[C]=O + [CH2]N", "enthalpy_of_homolysis_kj_per_mol": 321}
{"bond": "C-H", "radicals_formed": "N[CH]C(=O)C=CCN + hydrogen atom ([H])", "enthalpy_of_homolysis_kj_per_mol": 314}
{"bond": "C-H", "radicals_formed": "N[CH]C=CC(=O)CN + hydrogen atom ([H])", "enthalpy_of_homolysis_kj_per_mol": 303}
{"bond": "C-N", "radicals_formed": "amino radical ([NH2]) + [CH2]C=CC(=O)CN", "enthalpy_of_homolysis_kj_per_mol": 286}